Calculated positions (Å), relaxed molecules. Atoms in the order of the SMILES, hydrogens last

24
C10H10ClNO2
N -1.217 2.948 -0.478
C -1.404 1.814 -0.350
C -1.635 0.357 -0.224
O -1.703 -0.014 1.137
C -3.020 0.039 -0.796
O -3.322 -1.325 -0.651
C -0.530 -0.409 -0.973
C 0.807 -0.285 -0.298
C 1.215 -1.240 0.635
C 2.423 -1.113 1.314
C 3.229 -0.016 1.051
Cl 4.734 0.155 1.888
C 2.851 0.946 0.122
C 1.641 0.806 -0.544
H -0.813 0.003 1.504
H -3.752 0.671 -0.289
H -3.036 0.266 -1.860
H -3.300 -1.518 0.291
H -0.484 -0.027 -1.993
H -0.848 -1.449 -1.012
H 0.587 -2.101 0.827
H 2.739 -1.855 2.031
H 3.495 1.790 -0.070
H 1.342 1.559 -1.262

SMILES: N#C[C@@](O)(CO)Cc1ccc(Cl)cc1

---

18
C6H10O2
O 1.131 0.345 2.480
C 0.683 -0.891 2.087
O 1.228 -1.466 0.914
C -0.182 -1.123 0.934
C -0.632 -0.049 -0.005
C -0.750 -0.419 -1.504
C -0.287 1.014 -1.844
C 0.316 1.102 -0.426
H 1.129 0.931 1.719
H 0.651 -1.550 2.944
H -0.830 -1.995 0.956
H -1.581 0.357 0.351
H -1.718 -0.750 -1.871
H 0.012 -1.150 -1.770
H -1.136 1.686 -1.952
H 0.386 1.146 -2.687
H 1.349 0.758 -0.427
H 0.235 2.053 0.101

SMILES: O[C@@H]1O[C@@H]1C1CCC1